Bonds broken and formed (computed, isolated molecules, 298.15 K, bond dissociation enthalpies in kJ/mol, ±1.9 kJ/mol)

C1CC1N1CC1 + hydrogen fluoride (F) -> FN1CC1 + cyclopropane (C1CC1): ΔH 198.9 kJ/mol
  broken: N-C in C1CC1N1CC1 368.8, F-H in hydrogen fluoride (F) 570.3
  formed: N-F in FN1CC1 285.5, C-H in cyclopropane (C1CC1) 454.7

C1OC1N1CC1 + chlorine (ClCl) -> chlorooxirane (ClC1CO1) + ClN1CC1: ΔH -0.7 kJ/mol
  broken: C-N in C1OC1N1CC1 363.9, Cl-Cl in chlorine (ClCl) 242.0
  formed: C-Cl in chlorooxirane (ClC1CO1) 373.3, N-Cl in ClN1CC1 233.3

C=C(C)C1CN1CC + hydrogen peroxide (OO) -> CCN1CC1O + C=C(C)O: ΔH -241.5 kJ/mol
  broken: C-C in C=C(C)C1CN1CC 440.8, O-O in hydrogen peroxide (OO) 209.5
  formed: C-O in CCN1CC1O 433.0, C-O in C=C(C)O 458.8